Calculated conformers (isolated molecules, atoms numbered as in the SMILES, hydrogens last, ±0.004 eV)

CC(C)(C)[C@@H](Cc1ccnc(N)n1)C1([N+](=O)[O-])CCSCC1

{"conformer": "1", "shape": "C1-C2-C5-C6 70°; C2-C5-C6-C7 -136°; C5-C6-C7-C8 52°; N10-C11-N12-H37 17°; C2-C5-C14-N15 69°; C5 on C14 equatorial; N15 on C14 axial", "delta_e_ev": 0.000}
{"conformer": "2", "shape": "C1-C2-C5-C6 -49°; C2-C5-C6-C7 -136°; C5-C6-C7-C8 51°; N10-C11-N12-H37 -165°; C2-C5-C14-N15 69°; C5 on C14 equatorial; N15 on C14 axial", "delta_e_ev": 0.001}
{"conformer": "3", "shape": "C1-C2-C5-C6 67°; C2-C5-C6-C7 -141°; C5-C6-C7-C8 -148°; N10-C11-N12-H37 16°; C2-C5-C14-N15 -48°; C5 on C14 equatorial; N15 on C14 axial", "delta_e_ev": 0.027}
{"conformer": "4", "shape": "C1-C2-C5-C6 70°; C2-C5-C6-C7 -135°; C5-C6-C7-C8 -132°; N10-C11-N12-H37 -18°; C2-C5-C14-N15 -170°; C5 on C14 equatorial; N15 on C14 axial", "delta_e_ev": 0.034}
{"conformer": "5", "shape": "C1-C2-C5-C6 -52°; C2-C5-C6-C7 -138°; C5-C6-C7-C8 51°; N10-C11-N12-H37 164°; C2-C5-C14-N15 -49°; C5 on C14 equatorial; N15 on C14 axial", "delta_e_ev": 0.078}

CO[C@@H]1CCC[C@@H](SC)C1

{"conformer": "1", "shape": "C1-O2-C3-C4 -70°; C6-C7-S8-C9 -170°; O2 on C3 axial; S8 on C7 equatorial", "delta_e_ev": 0.000}
{"conformer": "2", "shape": "C1-O2-C3-C4 -71°; C6-C7-S8-C9 -67°; O2 on C3 axial; S8 on C7 equatorial", "delta_e_ev": 0.003}
{"conformer": "3", "shape": "C1-O2-C3-C4 -171°; C6-C7-S8-C9 -170°; O2 on C3 axial; S8 on C7 equatorial", "delta_e_ev": 0.004}
{"conformer": "4", "shape": "C1-O2-C3-C4 -171°; C6-C7-S8-C9 65°; O2 on C3 axial; S8 on C7 equatorial", "delta_e_ev": 0.019}
{"conformer": "5", "shape": "C1-O2-C3-C4 -70°; C6-C7-S8-C9 63°; O2 on C3 axial; S8 on C7 equatorial", "delta_e_ev": 0.025}

CO[C@@H]1CCC[C@H](SC)C1

{"conformer": "1", "shape": "C1-O2-C3-C4 -165°; C6-C7-S8-C9 70°; O2 on C3 equatorial; S8 on C7 equatorial", "delta_e_ev": 0.000}
{"conformer": "2", "shape": "C1-O2-C3-C4 -74°; C6-C7-S8-C9 170°; O2 on C3 equatorial; S8 on C7 equatorial", "delta_e_ev": 0.004}
{"conformer": "3", "shape": "C1-O2-C3-C4 -165°; C6-C7-S8-C9 171°; O2 on C3 equatorial; S8 on C7 equatorial", "delta_e_ev": 0.006}
{"conformer": "4", "shape": "C1-O2-C3-C4 -74°; C6-C7-S8-C9 68°; O2 on C3 equatorial; S8 on C7 equatorial", "delta_e_ev": 0.007}
{"conformer": "5", "shape": "C1-O2-C3-C4 -75°; C6-C7-S8-C9 -69°; O2 on C3 equatorial; S8 on C7 equatorial", "delta_e_ev": 0.023}

C=C[C@@H](C=O)O/C=C/c1ccco1

{"conformer": "1", "shape": "C1-C2-C3-C4 33°; C2-C3-C4-O5 -89°; C2-C3-O6-C7 172°; C3-O6-C7-C8 -1°; C7-C8-C9-C10 180°", "delta_e_ev": 0.000}
{"conformer": "2", "shape": "C1-C2-C3-C4 93°; C2-C3-C4-O5 -71°; C2-C3-O6-C7 74°; C3-O6-C7-C8 -2°; C7-C8-C9-C10 178°", "delta_e_ev": 0.026}
{"conformer": "3", "shape": "C1-C2-C3-C4 -116°; C2-C3-C4-O5 -86°; C2-C3-O6-C7 168°; C3-O6-C7-C8 165°; C7-C8-C9-C10 180°", "delta_e_ev": 0.032}
{"conformer": "4", "shape": "C1-C2-C3-C4 114°; C2-C3-C4-O5 -82°; C2-C3-O6-C7 69°; C3-O6-C7-C8 -174°; C7-C8-C9-C10 -179°", "delta_e_ev": 0.059}
{"conformer": "5", "shape": "C1-C2-C3-C4 101°; C2-C3-C4-O5 109°; C2-C3-O6-C7 167°; C3-O6-C7-C8 2°; C7-C8-C9-C10 -178°", "delta_e_ev": 0.067}

CNC(F)(F)CNc1cncn1C(=O)c1nc(S)n[nH]1

{"conformer": "1", "shape": "C1-N2-C3-F4 175°; N2-C3-C6-N7 -51°; C3-C6-N7-C8 175°; C6-N7-C8-C9 8°; C11-N12-C13-O14 19°; hydrogen bond N7-H···N16 1.93 Å", "delta_e_ev": 0.000}
{"conformer": "2", "shape": "C1-N2-C3-F4 55°; N2-C3-C6-N7 -57°; C3-C6-N7-C8 -85°; C6-N7-C8-C9 -15°; C11-N12-C13-O14 170°; hydrogen bond N7-H···O14 2.03 Å", "delta_e_ev": 0.008}
{"conformer": "3", "shape": "C1-N2-C3-F4 64°; N2-C3-C6-N7 -55°; C3-C6-N7-C8 171°; C6-N7-C8-C9 10°; C11-N12-C13-O14 16°; hydrogen bond N7-H···N16 1.86 Å", "delta_e_ev": 0.009}
{"conformer": "4", "shape": "C1-N2-C3-F4 60°; N2-C3-C6-N7 -174°; C3-C6-N7-C8 -178°; C6-N7-C8-C9 13°; C11-N12-C13-O14 -168°; hydrogen bond N7-H···O14 2.07 Å", "delta_e_ev": 0.025}
{"conformer": "5", "shape": "C1-N2-C3-F4 170°; N2-C3-C6-N7 -179°; C3-C6-N7-C8 85°; C6-N7-C8-C9 12°; C11-N12-C13-O14 -171°; hydrogen bond N7-H···O14 2.03 Å", "delta_e_ev": 0.034}

CC(C)[N@@]1C[C@@H]1CCO

{"conformer": "1", "shape": "C1-C2-N4-C5 -153°; C5-C6-C7-C8 -129°; C6-C7-C8-O9 70°; C7-C8-O9-H24 -37°; hydrogen bond O9-H···N4 2.02 Å", "delta_e_ev": 0.000}
{"conformer": "2", "shape": "C1-C2-N4-C5 -152°; C5-C6-C7-C8 -144°; C6-C7-C8-O9 -62°; C7-C8-O9-H24 180°", "delta_e_ev": 0.074}
{"conformer": "3", "shape": "C1-C2-N4-C5 84°; C5-C6-C7-C8 -145°; C6-C7-C8-O9 -65°; C7-C8-O9-H24 75°", "delta_e_ev": 0.118}
{"conformer": "4", "shape": "C1-C2-N4-C5 -153°; C5-C6-C7-C8 -148°; C6-C7-C8-O9 -178°; C7-C8-O9-H24 -65°", "delta_e_ev": 0.119}